## Geometry and vibrations (computed, isolated molecules, Å, at the energy minimum)

### C=C(CO/C=C/c1ccncc1)SC, C11H13NOS

Harmonic vibrations (cm^-1): 23, 29, 56, 90, 106, 129, 164, 182, 217, 255, 261, 321, 374, 386, 402, 437, 487, 539, 597, 630, 664, 679, 722, 740, 751, 802, 850, 876, 892, 912, 944, 961, 977, 978, 994, 994, 1002, 1008, 1037, 1090, 1109, 1183, 1231, 1243, 1258, 1275, 1294, 1333, 1354, 1360, 1373, 1391, 1438, 1446, 1479, 1494, 1506, 1532, 1596, 1646, 1656, 1695, 3038, 3052, 3106, 3142, 3146, 3154, 3169, 3171, 3189, 3197, 3205, 3207, 3241
Zero-point energy: 571 kJ/mol
Entropy at 298.15 K (vibrations below 60 cm^-1 counted as 60): 497.5 J/(mol K)
Rotational constants (GHz): 1.379, 0.266, 0.256

27
C=C(CO/C=C/c1ccncc1)SC C11H13NOS
C 2.988 0.179 -0.704
C 2.077 -0.673 -1.185
C 1.018 -0.215 -2.156
O -0.276 -0.730 -1.882
C -0.906 -0.284 -0.773
C -0.510 0.680 0.068
C -1.295 1.077 1.237
C -1.102 2.335 1.811
C -1.858 2.712 2.913
N -2.781 1.936 3.486
C -2.952 0.726 2.944
C -2.246 0.254 1.848
S 2.066 -2.344 -0.644
C 1.668 -3.221 -2.170
H 2.925 1.235 -0.930
H 3.799 -0.159 -0.076
H 1.245 -0.580 -3.156
H 0.999 0.877 -2.187
H -1.841 -0.810 -0.642
H 0.413 1.215 -0.098
H -0.375 3.020 1.397
H -1.716 3.688 3.359
H -3.690 0.094 3.421
H -2.422 -0.752 1.496
H 1.659 -4.276 -1.911
H 0.685 -2.936 -2.536
H 2.428 -3.049 -2.928

### C=C(CO/C=C\c1ccncc1)SC, C11H13NOS

Harmonic vibrations (cm^-1): 10, 26, 51, 75, 91, 117, 177, 190, 207, 253, 274, 334, 381, 388, 407, 429, 510, 577, 604, 631, 676, 715, 743, 747, 763, 767, 822, 848, 884, 908, 938, 954, 977, 981, 983, 997, 1004, 1008, 1059, 1094, 1111, 1131, 1224, 1232, 1246, 1261, 1286, 1314, 1354, 1366, 1388, 1437, 1442, 1458, 1478, 1492, 1505, 1531, 1592, 1645, 1652, 1706, 3037, 3051, 3114, 3146, 3147, 3153, 3163, 3168, 3170, 3189, 3192, 3238, 3243
Zero-point energy: 571 kJ/mol
Entropy at 298.15 K (vibrations below 60 cm^-1 counted as 60): 498.5 J/(mol K)
Rotational constants (GHz): 1.251, 0.307, 0.280

27
C=C(CO/C=C\c1ccncc1)SC C11H13NOS
C -1.697 3.707 0.081
C -0.943 2.737 -0.450
C -1.574 1.526 -1.080
O -1.066 0.299 -0.565
C -1.323 0.094 0.749
C -0.774 -0.894 1.468
C 0.208 -1.887 1.046
C 0.801 -2.704 2.014
C 1.751 -3.641 1.639
N 2.152 -3.833 0.378
C 1.576 -3.059 -0.546
C 0.619 -2.090 -0.276
S 0.807 2.816 -0.321
C 1.340 1.973 -1.822
H -2.773 3.603 0.120
H -1.257 4.606 0.487
H -1.364 1.488 -2.147
H -2.657 1.574 -0.942
H -2.015 0.792 1.206
H -1.082 -0.933 2.504
H 0.527 -2.602 3.055
H 2.217 -4.270 2.386
H 1.899 -3.224 -1.566
H 0.198 -1.510 -1.081
H 1.028 0.932 -1.815
H 2.426 2.017 -1.810
H 0.977 2.483 -2.711

### CC(=O)N[C@H](CCc1cocn1)c1ccc(C)s1, C13H16N2O2S

Harmonic vibrations (cm^-1): 12, 32, 40, 45, 57, 69, 89, 95, 100, 128, 178, 188, 236, 251, 262, 318, 338, 354, 439, 447, 461, 482, 525, 564, 597, 606, 632, 637, 654, 683, 718, 753, 790, 803, 814, 853, 864, 886, 930, 932, 968, 982, 995, 1011, 1039, 1060, 1062, 1064, 1086, 1103, 1117, 1146, 1164, 1193, 1200, 1244, 1253, 1263, 1276, 1288, 1328, 1354, 1357, 1370, 1379, 1405, 1408, 1420, 1480, 1486, 1488, 1489, 1496, 1502, 1541, 1548, 1559, 1604, 1642, 1736, 3038, 3042, 3058, 3061, 3064, 3096, 3109, 3113, 3130, 3144, 3147, 3205, 3225, 3281, 3307, 3636
Zero-point energy: 721 kJ/mol
Entropy at 298.15 K (vibrations below 60 cm^-1 counted as 60): 586.1 J/(mol K)
Rotational constants (GHz): 0.543, 0.230, 0.188

34
CC(=O)N[C@H](CCc1cocn1)c1ccc(C)s1 C13H16N2O2S
C -1.167 1.071 -3.579
C -0.293 0.954 -2.355
O 0.689 1.662 -2.198
N -0.672 0.011 -1.455
C -0.008 -0.194 -0.172
C 0.886 -1.432 -0.205
C 2.082 -1.252 -1.142
C 3.109 -0.345 -0.557
C 3.398 0.946 -0.831
O 4.407 1.347 0.006
C 4.665 0.256 0.753
N 3.941 -0.775 0.481
C -1.042 -0.265 0.916
C -1.234 -1.221 1.871
C -2.317 -0.923 2.749
C -2.943 0.253 2.455
C -4.106 0.884 3.147
S -2.202 1.005 1.092
H -1.574 2.079 -3.614
H -1.983 0.353 -3.595
H -0.547 0.933 -4.462
H -1.517 -0.505 -1.628
H 0.621 0.688 -0.029
H 0.288 -2.291 -0.518
H 1.260 -1.636 0.798
H 2.545 -2.222 -1.321
H 1.752 -0.860 -2.104
H 2.993 1.671 -1.511
H 5.441 0.345 1.491
H -0.624 -2.107 1.955
H -2.623 -1.559 3.567
H -4.954 1.007 2.474
H -3.849 1.866 3.543
H -4.420 0.255 3.977

### OC[C@H]1CCOO[C@H](OC[C@@H]2CNc3c2nnc2ccccc32)C1, C17H21N3O4

Harmonic vibrations (cm^-1): 16, 25, 32, 55, 65, 102, 117, 131, 136, 158, 166, 215, 227, 248, 252, 272, 292, 310, 326, 336, 386, 410, 422, 442, 453, 460, 473, 490, 519, 526, 542, 574, 588, 597, 607, 623, 672, 695, 772, 775, 787, 798, 811, 832, 876, 882, 905, 910, 915, 947, 955, 976, 978, 994, 1003, 1004, 1026, 1030, 1040, 1049, 1080, 1086, 1109, 1114, 1121, 1131, 1138, 1154, 1168, 1174, 1194, 1199, 1204, 1217, 1231, 1235, 1287, 1290, 1296, 1304, 1306, 1314, 1333, 1343, 1363, 1369, 1377, 1392, 1402, 1405, 1411, 1412, 1419, 1420, 1430, 1438, 1465, 1482, 1482, 1483, 1490, 1504, 1512, 1526, 1544, 1599, 1622, 1676, 3013, 3016, 3018, 3029, 3032, 3033, 3041, 3044, 3059, 3082, 3084, 3094, 3098, 3108, 3141, 3177, 3190, 3204, 3213, 3614, 3846
Zero-point energy: 979 kJ/mol
Entropy at 298.15 K (vibrations below 60 cm^-1 counted as 60): 619.2 J/(mol K)
Rotational constants (GHz): 0.879, 0.084, 0.083

45
OC[C@H]1CCOO[C@H](OC[C@@H]2CNc3c2nnc2ccccc32)C1 C17H21N3O4
O -5.150 4.645 1.111
C -4.630 3.768 0.125
C -3.346 3.071 0.558
C -3.593 2.210 1.799
C -2.351 1.931 2.626
O -1.419 1.046 2.018
O -0.939 1.689 0.812
C -1.775 1.235 -0.268
O -0.974 0.989 -1.368
C -0.393 -0.313 -1.399
C 0.653 -0.555 -0.325
C 1.815 0.458 -0.353
N 3.012 -0.354 -0.051
C 2.738 -1.660 -0.372
C 1.377 -1.859 -0.535
N 0.798 -3.027 -0.813
N 1.554 -4.096 -0.961
C 2.902 -3.979 -0.812
C 3.666 -5.164 -0.981
C 5.026 -5.135 -0.843
C 5.697 -3.925 -0.529
C 4.992 -2.764 -0.364
C 3.582 -2.770 -0.506
C -2.786 2.303 -0.640
H -4.560 5.397 1.182
H -4.464 4.299 -0.817
H -5.409 3.025 -0.050
H -2.624 3.847 0.833
H -4.076 1.269 1.523
H -4.289 2.749 2.446
H -1.844 2.865 2.881
H -2.608 1.407 3.547
H -2.252 0.319 0.088
H -1.177 -1.070 -1.324
H 0.068 -0.395 -2.382
H 0.183 -0.552 0.661
H 1.894 0.906 -1.348
H 1.686 1.249 0.378
H 3.908 0.022 -0.311
H 3.133 -6.074 -1.217
H 5.602 -6.041 -0.970
H 6.772 -3.926 -0.417
H 5.503 -1.844 -0.113
H -3.596 1.814 -1.188
H -2.303 2.993 -1.334

### OC[C@H]1CCOO[C@@H](OC[C@H]2CNc3c2nnc2ccccc32)C1, C17H21N3O4

Harmonic vibrations (cm^-1): 7, 14, 23, 58, 66, 101, 112, 123, 141, 165, 194, 207, 228, 240, 243, 261, 269, 291, 314, 328, 362, 404, 437, 447, 449, 474, 487, 498, 524, 530, 590, 594, 612, 630, 661, 674, 681, 707, 744, 772, 790, 808, 810, 857, 866, 876, 902, 904, 921, 936, 960, 976, 979, 994, 998, 1002, 1008, 1014, 1029, 1067, 1086, 1089, 1109, 1114, 1124, 1131, 1134, 1149, 1163, 1174, 1194, 1200, 1215, 1224, 1232, 1239, 1262, 1269, 1292, 1295, 1300, 1304, 1316, 1331, 1345, 1364, 1373, 1384, 1397, 1405, 1410, 1412, 1416, 1434, 1437, 1453, 1467, 1479, 1482, 1485, 1496, 1517, 1526, 1527, 1547, 1600, 1624, 1676, 2997, 2998, 3019, 3023, 3028, 3041, 3044, 3045, 3058, 3061, 3072, 3086, 3104, 3118, 3118, 3178, 3189, 3203, 3212, 3607, 3862
Zero-point energy: 979 kJ/mol
Entropy at 298.15 K (vibrations below 60 cm^-1 counted as 60): 619.6 J/(mol K)
Rotational constants (GHz): 0.402, 0.123, 0.108

45
OC[C@H]1CCOO[C@@H](OC[C@H]2CNc3c2nnc2ccccc32)C1 C17H21N3O4
O -1.157 0.037 -4.430
C -0.690 1.379 -4.385
C -1.138 1.998 -3.073
C -2.666 2.047 -3.009
C -3.227 2.819 -1.831
O -2.709 2.388 -0.577
O -1.410 3.028 -0.464
C -0.404 2.049 -0.633
O -0.327 1.171 0.441
C -0.012 1.798 1.673
C 0.164 0.708 2.709
C -1.065 -0.222 2.838
N -0.498 -1.580 2.979
C 0.796 -1.559 2.514
C 1.259 -0.266 2.362
N 2.487 0.070 1.972
N 3.351 -0.882 1.688
C 2.965 -2.182 1.806
C 3.933 -3.169 1.477
C 3.625 -4.497 1.568
C 2.338 -4.915 1.996
C 1.382 -3.991 2.321
C 1.678 -2.608 2.228
C -0.555 1.219 -1.891
H -0.836 -0.371 -5.235
H 0.402 1.406 -4.448
H -1.098 1.955 -5.223
H -0.745 3.020 -3.061
H -3.039 1.022 -2.983
H -3.056 2.505 -3.923
H -4.302 2.654 -1.742
H -3.047 3.891 -1.925
H 0.487 2.688 -0.671
H 0.922 2.362 1.577
H -0.813 2.483 1.959
H 0.385 1.185 3.667
H -1.673 -0.153 1.935
H -1.677 0.020 3.703
H -1.082 -2.349 2.696
H 4.907 -2.827 1.155
H 4.366 -5.243 1.317
H 2.118 -5.970 2.070
H 0.405 -4.309 2.659
H -1.181 0.359 -1.664
H 0.434 0.831 -2.141

### OC[C@H]1CCOO[C@@H](OC[C@@H]2CNc3c2nnc2ccccc32)C1, C17H21N3O4

Harmonic vibrations (cm^-1): 22, 27, 32, 68, 80, 96, 118, 133, 142, 173, 188, 205, 243, 249, 260, 267, 295, 304, 326, 343, 367, 402, 433, 442, 456, 476, 484, 505, 526, 536, 588, 596, 609, 641, 660, 673, 677, 689, 734, 772, 788, 806, 809, 849, 862, 875, 900, 905, 913, 931, 950, 968, 976, 979, 994, 1002, 1009, 1017, 1028, 1043, 1074, 1087, 1100, 1108, 1116, 1125, 1133, 1137, 1158, 1175, 1192, 1200, 1224, 1229, 1233, 1239, 1269, 1288, 1296, 1299, 1305, 1310, 1332, 1346, 1371, 1380, 1383, 1388, 1392, 1408, 1412, 1415, 1418, 1422, 1428, 1440, 1466, 1480, 1483, 1486, 1496, 1501, 1513, 1529, 1547, 1601, 1624, 1677, 3010, 3022, 3023, 3026, 3031, 3034, 3035, 3044, 3066, 3083, 3095, 3097, 3103, 3107, 3119, 3178, 3189, 3203, 3212, 3604, 3845
Zero-point energy: 980 kJ/mol
Entropy at 298.15 K (vibrations below 60 cm^-1 counted as 60): 611.2 J/(mol K)
Rotational constants (GHz): 0.380, 0.167, 0.145

45
OC[C@H]1CCOO[C@@H](OC[C@@H]2CNc3c2nnc2ccccc32)C1 C17H21N3O4
O 4.293 3.036 -1.575
C 2.965 2.910 -2.064
C 2.200 1.756 -1.427
C 2.892 0.429 -1.742
C 2.141 -0.807 -1.288
O 1.762 -0.759 0.086
O 0.559 0.057 0.115
C 0.858 1.310 0.702
O 1.078 1.225 2.075
C -0.078 1.240 2.900
C -0.940 -0.020 2.861
C -0.150 -1.347 2.845
N -0.937 -2.237 1.963
C -1.760 -1.464 1.184
C -1.823 -0.162 1.649
N -2.530 0.818 1.097
N -3.249 0.563 0.018
C -3.249 -0.699 -0.487
C -4.039 -0.922 -1.649
C -4.080 -2.158 -2.229
C -3.341 -3.241 -1.685
C -2.571 -3.063 -0.569
C -2.513 -1.789 0.052
C 2.072 1.974 0.083
H 4.251 3.328 -0.663
H 3.064 2.746 -3.136
H 2.412 3.843 -1.915
H 1.198 1.758 -1.872
H 3.046 0.346 -2.821
H 3.881 0.444 -1.282
H 1.241 -0.977 -1.882
H 2.777 -1.690 -1.355
H -0.065 1.861 0.491
H 0.310 1.382 3.907
H -0.709 2.096 2.645
H -1.580 0.024 3.747
H 0.844 -1.183 2.430
H -0.063 -1.785 3.836
H -0.427 -2.972 1.502
H -4.594 -0.084 -2.045
H -4.684 -2.321 -3.111
H -3.395 -4.212 -2.156
H -2.018 -3.890 -0.145
H 2.955 1.597 0.599
H 1.992 3.040 0.312